**Calculated conformers of C#CCOC(=O)[C@H](O)C#C (isolated molecules, atoms numbered as in the SMILES, hydrogens last, machine-learned potential, ±0.1 kcal/mol)**

conformer	shape	ΔE (kcal/mol)
1	C2-C3-O4-C5 179°; C3-O4-C5-O6 3°; O4-C5-C7-O8 -163°; C5-C7-O8-H15 -27°; hydrogen bond O8-H···O6 2.15 Å	0.00
2	C2-C3-O4-C5 79°; C3-O4-C5-O6 5°; O4-C5-C7-O8 -162°; C5-C7-O8-H15 -28°; hydrogen bond O8-H···O6 2.16 Å	0.02
3	C2-C3-O4-C5 179°; C3-O4-C5-O6 0°; O4-C5-C7-O8 40°; C5-C7-O8-H15 -58°	1.54
4	C2-C3-O4-C5 -81°; C3-O4-C5-O6 -3°; O4-C5-C7-O8 39°; C5-C7-O8-H15 -60°	1.81

16
C#CCOC(=O)[C@H](O)C#C conformer 1, 0.00 kcal/mol
C 0.676 3.867 -0.008
C 0.865 2.719 0.299
C 1.131 1.342 0.683
O -0.030 0.553 0.353
C 0.097 -0.740 0.633
O 1.054 -1.247 1.158
C -1.121 -1.546 0.191
O -1.116 -2.790 0.833
C -1.094 -1.658 -1.276
C -1.050 -1.749 -2.475
H 0.505 4.878 -0.282
H 1.325 1.261 1.750
H 1.992 0.944 0.148
H -2.019 -1.006 0.490
H -0.194 -2.990 1.035
H -1.022 -1.836 -3.533

16
C#CCOC(=O)[C@H](O)C#C conformer 2, 0.02 kcal/mol
C -1.123 1.895 2.320
C -1.456 0.907 1.720
C -1.864 -0.284 0.984
O -1.110 -0.428 -0.235
C 0.114 -0.936 -0.083
O 0.574 -1.355 0.945
C 0.901 -0.921 -1.390
O 1.976 -1.814 -1.299
C 1.324 0.463 -1.653
C 1.673 1.600 -1.842
H -0.823 2.764 2.853
H -2.897 -0.202 0.662
H -1.735 -1.174 1.595
H 0.247 -1.253 -2.195
H 2.213 -1.862 -0.365
H 1.984 2.600 -2.016

16
C#CCOC(=O)[C@H](O)C#C conformer 3, 1.54 kcal/mol
C -0.361 -3.659 -0.971
C -0.064 -2.766 -0.222
C 0.314 -1.709 0.704
O -0.223 -0.469 0.209
C 0.043 0.589 0.987
O 0.667 0.544 2.011
C -0.533 1.863 0.371
O -1.801 1.657 -0.200
C 0.447 2.397 -0.585
C 1.250 2.803 -1.385
H -0.626 -4.446 -1.633
H 1.396 -1.622 0.781
H -0.083 -1.897 1.700
H -0.666 2.568 1.188
H -1.713 0.972 -0.868
H 1.954 3.173 -2.088

16
C#CCOC(=O)[C@H](O)C#C conformer 4, 1.81 kcal/mol
C -1.230 2.080 2.147
C -0.171 1.655 1.766
C 1.115 1.151 1.299
O 0.975 0.421 0.067
C 0.560 -0.850 0.207
O 0.362 -1.397 1.254
C 0.350 -1.493 -1.163
O 1.337 -1.119 -2.092
C -1.010 -1.172 -1.613
C -2.119 -0.864 -1.970
H -2.166 2.449 2.487
H 1.788 1.970 1.064
H 1.565 0.505 2.049
H 0.446 -2.567 -1.019
H 1.296 -0.164 -2.193
H -3.097 -0.607 -2.291